Enthalpies of isomers, computed (gas phase, 298.15 K)

C2H6N2OS (±1.2 kJ/mol):

isomer            ΔH relative to the lowest isomer listed (kJ/mol)
CSNC(N)=O         0.0
NC(=S)NCO         21.9
CONC(N)=S         203.4
C[S@@](=O)/C=N\N  251.9
CN(CS)N=O         271.9
NC[C@@H](S)N=O    288.2

C18H24ClNO3 (±1.4 kJ/mol):

isomer                                                  ΔH relative to the lowest isomer listed (kJ/mol)
CC[C@@]1(OCCl)CCC[C@@H](C(=O)[C@H](/C=N\O)c2ccccc2)C1   0.0
CC[C@@]1(OCCl)CCC[C@@H](C(=O)[C@H](/C=N/O)c2ccccc2)C1   0.5
CC[C@@]1(OCCl)CCC[C@@H](C(=O)[C@@H](/C=N/O)c2ccccc2)C1  0.6
CC[C@@]1(OCCl)CCC[C@@H](C(=O)[C@@H](/C=N\O)c2ccccc2)C1  0.7

C5H9NOSi (±1.5 kJ/mol):

isomer                  ΔH relative to the lowest isomer listed (kJ/mol)
NC(=O)C=C=CC[SiH3]      0.0
CC#C[C@@H](C[SiH3])N=O  281.8

C10H11FOS (±1 kJ/mol):

isomer                       ΔH relative to the lowest isomer listed (kJ/mol)
C[S@@](=O)C/C=C/c1ccc(F)cc1  0.0
C[S@@](=O)C/C=C\c1ccc(F)cc1  4.2

C13H11FO2 (±3 kJ/mol):

isomer                         ΔH relative to the lowest isomer listed (kJ/mol)
CC#CCC(=O)/C=C(\O)c1ccc(F)cc1  0.0
Fc1ccc(CO/C=C\c2ccco2)cc1      1.0
C#CC/C(O)=C/C(=O)Cc1ccc(F)cc1  22.5

C10H20F2N2OS (±1.1 kJ/mol):

isomer                             ΔH relative to the lowest isomer listed (kJ/mol)
CS[C@@H]1NCCC[C@@]1(OCN(C)C)C(F)F  0.0
CS[C@@H]1NCCC[C@]1(OCN(C)C)C(F)F   11.6